Conformers (computed, isolated molecules, atoms numbered as in the SMILES, hydrogens last, ±0.4 kJ/mol)

COC/C=C/[C@H](O)[S@@](C)=O

conformer: shape, relative energy (kJ/mol)
- 1: C1-O2-C3-C4 -177°; O2-C3-C4-C5 -118°; C4-C5-C6-O7 6°; C5-C6-O7-H19 -160°; C5-C6-S8-C9 55°; hydrogen bond O7-H···O10 2.01 Å, 0.0
- 2: C1-O2-C3-C4 -84°; O2-C3-C4-C5 -10°; C4-C5-C6-O7 2°; C5-C6-O7-H19 -161°; C5-C6-S8-C9 55°; hydrogen bond O7-H···O10 2.02 Å, 1.1
- 3: C1-O2-C3-C4 70°; O2-C3-C4-C5 -122°; C4-C5-C6-O7 -144°; C5-C6-O7-H19 -159°; C5-C6-S8-C9 51°; hydrogen bond O7-H···O10 2.01 Å, 1.3
- 4: C1-O2-C3-C4 -83°; O2-C3-C4-C5 -6°; C4-C5-C6-O7 -141°; C5-C6-O7-H19 -158°; C5-C6-S8-C9 51°; hydrogen bond O7-H···O10 1.99 Å, 1.3
- 5: C1-O2-C3-C4 177°; O2-C3-C4-C5 124°; C4-C5-C6-O7 -146°; C5-C6-O7-H19 -159°; C5-C6-S8-C9 51°; hydrogen bond O7-H···O10 1.99 Å, 1.7

COC/C=C\[C@H](O)[S@](C)=O

- 1: C1-O2-C3-C4 -73°; O2-C3-C4-C5 -52°; C4-C5-C6-O7 -151°; C5-C6-O7-H19 -96°; C5-C6-S8-C9 -153°; hydrogen bond O7-H···O10 1.85 Å, 0.0
- 2: C1-O2-C3-C4 -176°; O2-C3-C4-C5 12°; C4-C5-C6-O7 -177°; C5-C6-O7-H19 -91°; C5-C6-S8-C9 -158°; hydrogen bond O7-H···O10 1.88 Å, 1.2
- 3: C1-O2-C3-C4 -177°; O2-C3-C4-C5 -107°; C4-C5-C6-O7 -143°; C5-C6-O7-H19 -159°; C5-C6-S8-C9 -88°; hydrogen bond O7-H···O10 2.08 Å, 3.7
- 4: C1-O2-C3-C4 -180°; O2-C3-C4-C5 -2°; C4-C5-C6-O7 -140°; C5-C6-O7-H19 -161°; C5-C6-S8-C9 -86°; hydrogen bond O7-H···O10 2.12 Å, 7.6

COC/C=C\[C@H](O)[S@@](C)=O

- 1: C1-O2-C3-C4 -180°; O2-C3-C4-C5 -13°; C4-C5-C6-O7 -156°; C5-C6-O7-H19 -160°; C5-C6-S8-C9 50°; hydrogen bond O7-H···O10 2.00 Å, 0.0
- 2: C1-O2-C3-C4 176°; O2-C3-C4-C5 138°; C4-C5-C6-O7 -161°; C5-C6-O7-H19 -161°; C5-C6-S8-C9 53°; hydrogen bond O7-H···O10 2.06 Å, 0.6
- 3: C1-O2-C3-C4 -180°; O2-C3-C4-C5 -128°; C4-C5-C6-O7 -165°; C5-C6-O7-H19 -160°; C5-C6-S8-C9 51°; hydrogen bond O7-H···O10 2.03 Å, 1.4
- 4: C1-O2-C3-C4 178°; O2-C3-C4-C5 130°; C4-C5-C6-O7 18°; C5-C6-O7-H19 -163°; C5-C6-S8-C9 58°; hydrogen bond O7-H···O10 2.01 Å, 4.4

CCOCB(O)O

- 1: C1-C2-O3-C4 -180°; C2-O3-C4-B5 179°; O3-C4-B5-O6 -1°; C4-B5-O6-H15 0°; C4-B5-O7-H16 -180°; hydrogen bond O6-H···O3 2.15 Å, 0.0
- 2: C1-C2-O3-C4 80°; C2-O3-C4-B5 88°; O3-C4-B5-O6 10°; C4-B5-O6-H15 1°; C4-B5-O7-H16 -177°; hydrogen bond O6-H···O3 2.20 Å, 14.6
- 3: C1-C2-O3-C4 -72°; C2-O3-C4-B5 -173°; O3-C4-B5-O6 -179°; C4-B5-O6-H15 0°; C4-B5-O7-H16 0°; hydrogen bond O7-H···O3 2.13 Å, 15.4
- 4: C1-C2-O3-C4 -179°; C2-O3-C4-B5 73°; O3-C4-B5-O6 -176°; C4-B5-O6-H15 2°; C4-B5-O7-H16 178°, 24.9
- 5: C1-C2-O3-C4 -179°; C2-O3-C4-B5 179°; O3-C4-B5-O6 -1°; C4-B5-O6-H15 -180°; C4-B5-O7-H16 179°, 32.0

CO[C@@H]1CC[C@H](Oc2ccccc2)CC1

- 1: C1-O2-C3-C4 -69°; C5-C6-O7-C8 78°; C6-O7-C8-C9 3°; O2 on C3 axial; O7 on C6 equatorial, 0.0
- 2: C1-O2-C3-C4 -72°; C5-C6-O7-C8 78°; C6-O7-C8-C9 -179°; O2 on C3 axial; O7 on C6 equatorial, 0.1
- 3: C1-O2-C3-C4 -68°; C5-C6-O7-C8 -66°; C6-O7-C8-C9 180°; O2 on C3 axial; O7 on C6 equatorial, 15.6
- 4: C1-O2-C3-C4 -64°; C5-C6-O7-C8 77°; C6-O7-C8-C9 179°, 19.9
- 5: C1-O2-C3-C4 -79°; C5-C6-O7-C8 163°; C6-O7-C8-C9 0°, 20.1

CO[C@@H]1CC[C@@H](Oc2ccccc2)CC1

- 1: C1-O2-C3-C4 -68°; C5-C6-O7-C8 -74°; C6-O7-C8-C9 174°; O2 on C3 axial; O7 on C6 axial, 0.0
- 2: C1-O2-C3-C4 -68°; C5-C6-O7-C8 -165°; C6-O7-C8-C9 -174°; O2 on C3 axial; O7 on C6 axial, 0.0
- 3: C1-O2-C3-C4 -73°; C5-C6-O7-C8 -78°; C6-O7-C8-C9 178°; O2 on C3 equatorial; O7 on C6 equatorial, 2.4
- 4: C1-O2-C3-C4 -166°; C5-C6-O7-C8 64°; C6-O7-C8-C9 -91°; O2 on C3 equatorial; O7 on C6 equatorial, 17.1